Calculated bond dissociation enthalpies (isolated molecules, 298.15 K, from a machine-learned potential, ±1.9 kJ/mol)

Clc1ncc[nH]1

| bond | radicals formed | bond dissociation enthalpy (kJ/mol) |
| --- | --- | --- |
| C-Cl | chlorine atom, [Cl] + [c]1ncc[nH]1 | 414 |
| C-H | Clc1n[c]c[nH]1 + hydrogen atom, [H] | 494 |
| C-H | Clc1nc[c][nH]1 + hydrogen atom, [H] | 504 |
| N-H | ClC1=NC=C[N]1 + hydrogen atom, [H] | 387 |

C=CC=CC=CCC#N

| bond | radicals formed | bond dissociation enthalpy (kJ/mol) |
| --- | --- | --- |
| C-C | vinyl radical, [CH]=C + [CH]=CC=CCC#N | 493 |
| C-C | [CH]=CC=C + [CH]=CCC#N | 500 |
| C-C | [CH]=CC=CC=C + [CH2]C#N | 397 |
| C-C | [CH2]C=CC=CC=C + [C]#N | 408 |
| C-H | [CH]=CC=CC=CCC#N + hydrogen atom, [H] | 469 |
| C-H | C=[C]C=CC=CCC#N + hydrogen atom, [H] | 403 |
| C-H | C=C[C]=CC=CCC#N + hydrogen atom, [H] | 435 |
| C-H | C=CC=[C]C=CCC#N + hydrogen atom, [H] | 434 |
| C-H | C=CC=C[C]=CCC#N + hydrogen atom, [H] | 411 |
| C-H | C=CC=CC=[C]CC#N + hydrogen atom, [H] | 465 |
| C-H | C=CC=CC=C[CH]C#N + hydrogen atom, [H] | 310 |

CCc1cc(N)[nH]n1

| bond | radicals formed | bond dissociation enthalpy (kJ/mol) |
| --- | --- | --- |
| C-C | methyl radical, [CH3] + [CH2]c1cc(N)[nH]n1 | 332 |
| C-C | ethyl radical, [CH2]C + Nc1c[c]n[nH]1 | 449 |
| C-N | CCc1c[c][nH]n1 + amino radical, [NH2] | 453 |
| C-H | [CH2]Cc1cc(N)[nH]n1 + hydrogen atom, [H] | 425 |
| C-H | C[CH]c1cc(N)[nH]n1 + hydrogen atom, [H] | 371 |
| C-H | CCc1[c]c(N)[nH]n1 + hydrogen atom, [H] | 503 |
| N-H | CCc1cc([NH])[nH]n1 + hydrogen atom, [H] | 350 |
| N-H | CCC1=N[N]C(N)=C1 + hydrogen atom, [H] | 374 |

CCC1CCCCN1

| bond | radicals formed | bond dissociation enthalpy (kJ/mol) |
| --- | --- | --- |
| C-C | methyl radical, [CH3] + [CH2]C1CCCCN1 | 375 |
| C-C | ethyl radical, [CH2]C + [CH]1CCCCN1 | 345 |
| C-H | [CH2]CC1CCCCN1 + hydrogen atom, [H] | 421 |
| C-H | C[CH]C1CCCCN1 + hydrogen atom, [H] | 414 |
| C-H | CC[C]1CCCCN1 + hydrogen atom, [H] | 382 |
| C-H | CCC1[CH]CCCN1 + hydrogen atom, [H] | 421 |
| C-H | CCC1C[CH]CCN1 + hydrogen atom, [H] | 414 |
| C-H | CCC1CC[CH]CN1 + hydrogen atom, [H] | 420 |
| C-H | CCC1CCC[CH]N1 + hydrogen atom, [H] | 385 |
| N-H | CCC1CCCC[N]1 + hydrogen atom, [H] | 396 |

C=CCOC(S)C=C

| bond | radicals formed | bond dissociation enthalpy (kJ/mol) |
| --- | --- | --- |
| C-C | vinyl radical, [CH]=C + [CH2]OC(S)C=C | 411 |
| C-O | allyl radical, [CH2]C=C + C=CC([O])S | 290 |
| C-O | C=CC[O] + C=C[CH]S | 294 |
| C-S | C=C[CH]OCC=C + sulfanyl radical, [SH] | 243 |
| C-C | C=CCO[CH]S + vinyl radical, [CH]=C | 402 |
| C-H | [CH]=CCOC(S)C=C + hydrogen atom, [H] | 469 |
| C-H | C=[C]COC(S)C=C + hydrogen atom, [H] | 456 |
| C-H | C=C[CH]OC(S)C=C + hydrogen atom, [H] | 348 |
| C-H | C=CCO[C](S)C=C + hydrogen atom, [H] | 347 |
| S-H | C=CCOC([S])C=C + hydrogen atom, [H] | 369 |
| C-H | C=[C]C(S)OCC=C + hydrogen atom, [H] | 459 |
| C-H | [CH]=CC(S)OCC=C + hydrogen atom, [H] | 471 |

COCC(C)S(C)(=O)=O

| bond | radicals formed | bond dissociation enthalpy (kJ/mol) |
| --- | --- | --- |
| C-O | methyl radical, [CH3] + CC(C[O])S(C)(=O)=O | 354 |
| C-O | methoxy radical, C[O] + [CH2]C(C)S(C)(=O)=O | 358 |
| C-C | [CH2]OC + C[CH]S(C)(=O)=O | 366 |
| C-C | COC[CH]S(C)(=O)=O + methyl radical, [CH3] | 388 |
| C-S | C[CH]COC + C[S](=O)=O | 305 |
| C-S | COCC(C)[S](=O)=O + methyl radical, [CH3] | 299 |
| C-H | [CH2]OCC(C)S(C)(=O)=O + hydrogen atom, [H] | 406 |
| C-H | CO[CH]C(C)S(C)(=O)=O + hydrogen atom, [H] | 392 |
| C-H | COC[C](C)S(C)(=O)=O + hydrogen atom, [H] | 414 |
| C-H | [CH2]C(COC)S(C)(=O)=O + hydrogen atom, [H] | 422 |
| C-H | [CH2]S(=O)(=O)C(C)COC + hydrogen atom, [H] | 436 |

NC(=O)C=CC=O

| bond | radicals formed | bond dissociation enthalpy (kJ/mol) |
| --- | --- | --- |
| C-N | amino radical, [NH2] + O=[C]C=CC=O | 416 |
| C-C | N[C]=O + [CH]=CC=O | 412 |
| C-C | [CH]=CC(N)=O + formyl radical, [CH]=O | 399 |
| N-H | [NH]C(=O)C=CC=O + hydrogen atom, [H] | 469 |
| C-H | NC(=O)[C]=CC=O + hydrogen atom, [H] | 459 |
| C-H | NC(=O)C=[C]C=O + hydrogen atom, [H] | 454 |
| C-H | NC(=O)C=C[C]=O + hydrogen atom, [H] | 379 |

O=C(O)NOC(F)(F)F

| bond | radicals formed | bond dissociation enthalpy (kJ/mol) |
| --- | --- | --- |
| C-O | O=[C]NOC(F)(F)F + hydroxyl radical, [OH] | 450 |
| C-N | O=[C]O + [NH]OC(F)(F)F | 340 |
| N-O | [NH]C(=O)O + [O]C(F)(F)F | 282 |
| C-O | [O]NC(=O)O + F[C](F)F | 296 |
| C-F | O=C(O)NO[C](F)F + fluorine atom, [F] | 539 |
| O-H | [O]C(=O)NOC(F)(F)F + hydrogen atom, [H] | 467 |
| N-H | O=C(O)[N]OC(F)(F)F + hydrogen atom, [H] | 398 |